Proton affinities (computed, gas phase, 298.15 K, from a machine-learned potential, ±2 kJ/mol)

**CSC(C)CC(N)=O**

ion formed	atom	proton affinity (kJ/mol)
CSC(C)CC(N)=[OH+]	O	917.7

**O=CCNC(=O)CS**

ion formed	atom	proton affinity (kJ/mol)
O=CCNC(=[OH+])CS	O	877.4

**CC(=O)NC(C)(C)CN**

ion formed	atom	proton affinity (kJ/mol)
CC(=O)NC(C)(C)C[NH3+]	N	981.7
CC(=[OH+])NC(C)(C)CN	O	932.4

**O=C(O)C1CCOC1=O**

ion formed	atom	proton affinity (kJ/mol)
O=C(O)C1CCOC1=[OH+]	O	843.1
O=C(O)C1CC[OH+]C1=O	O	743.4

**CSn1ccc(=O)cc1**

ion formed	atom	proton affinity (kJ/mol)
C[SH+]n1ccc(=O)cc1	S	754.0